Computed enthalpies of isomers (isolated molecules, 298.15 K, from a machine-learned potential, ±0.013 eV):

C13H19ClF3N3OS:

isomer: enthalpy above the lowest of these (eV)
C[C@@H](CC[C@@H](OC(F)(F)F)[C@@H]1CCCSC1)c1nc(Cl)n[nH]1: 0.000
C[C@@H](CC[C@H](OC(F)(F)F)[C@@H]1CCCSC1)c1nc(Cl)n[nH]1: 0.057
C[C@@H](CC[C@@H](OC(F)(F)F)[C@H]1CCCSC1)c1nc(Cl)n[nH]1: 0.107
C[C@@H](CC[C@H](OC(F)(F)F)[C@H]1CCCSC1)c1nc(Cl)n[nH]1: 0.109

C10H20BFN4O3:

CN(C)[C@@H]1[C@@H](C(N)=O)[C@@H]2NCN[C@]2(B(O)O)C[C@@H]1F: 0.000
CN(C)[C@@H]1[C@H](C(N)=O)[C@@H]2NCN[C@@]2(B(O)O)C[C@H]1F: 0.263
CN(C)[C@@H]1[C@H](C(N)=O)[C@@H]2NCN[C@@]2(B(O)O)C[C@@H]1F: 0.380
CN(C)[C@@H]1[C@@H](C(N)=O)[C@H]2NCN[C@]2(B(O)O)C[C@H]1F: 0.655

C5H12N2O:

CCC(=O)NCCN: 0.000
NC1CCN(O)CC1: 1.887
N[C@@H]1CC[C@@H](NO)C1: 2.009
CN(C)[C@@H]1C[N@]1CO: 2.253

C4H8N2O4S:

CS(=O)(=O)C[C@@H](N=O)C(N)=O: 0.000
CS(=O)(=O)[C@@H](CC(N)=O)N=O: 0.144
CS(=O)(=O)/C=N/OC(=O)CN: 0.279
CSCOC(=O)NC[N+](=O)[O-]: 0.279
CSCOC(=O)CN[N+](=O)[O-]: 1.165
CS(=O)(=O)C/C=N/C[N+](=O)[O-]: 1.594
CS(=O)(=O)C/N=C/C[N+](=O)[O-]: 1.679
C[S@@](=O)COC(=N)C[N+](=O)[O-]: 2.016

C11H14N2O2:

CC(=O)NC/C(O)=C/c1ccc(N)cc1: 0.000
CC(=O)NC/C(O)=C\c1ccc(N)cc1: 0.127

C13H14O3S:

C=C[C@@H](Oc1ccccc1)S/C=C\OC(C)=O: 0.000
C=C[C@@H](Oc1ccccc1)S/C=C/OC(C)=O: 0.026